# Isomers, calculated (isolated molecules, 298.15 K)

## C8H12O2S (±0.9 kJ/mol)

{"isomer": "C[S@@](=O)[C@@H]1C[C@H]1/C=C/[C@H]1CO1", "enthalpy_above_the_lowest_of_these_kj_per_mol": 0.0}
{"isomer": "C[S@@](=O)[C@H]1C[C@@H]1/C=C\\[C@H]1CO1", "enthalpy_above_the_lowest_of_these_kj_per_mol": 1.1}
{"isomer": "C[S@@](=O)[C@@H]1C[C@@H]1/C=C/[C@H]1CO1", "enthalpy_above_the_lowest_of_these_kj_per_mol": 5.2}
{"isomer": "C[S@@](=O)[C@@H]1C[C@@H]1/C=C\\[C@@H]1CO1", "enthalpy_above_the_lowest_of_these_kj_per_mol": 11.7}

## C10H12ClNO2 (±3 kJ/mol)

{"isomer": "N[C@@H](CC(=O)O)Cc1ccc(Cl)cc1", "enthalpy_above_the_lowest_of_these_kj_per_mol": 0.0}
{"isomer": "N[C@@H](CCC(=O)O)c1ccc(Cl)cc1", "enthalpy_above_the_lowest_of_these_kj_per_mol": 4.7}
{"isomer": "O=C(CCO)NCc1ccc(Cl)cc1", "enthalpy_above_the_lowest_of_these_kj_per_mol": 37.1}
{"isomer": "CC(=O)C[C@@](N)(O)c1ccc(Cl)cc1", "enthalpy_above_the_lowest_of_these_kj_per_mol": 40.8}
{"isomer": "COC(=O)[C@@H](N)Cc1ccc(Cl)cc1", "enthalpy_above_the_lowest_of_these_kj_per_mol": 50.3}
{"isomer": "CN(COc1ccccc1)C(=O)CCl", "enthalpy_above_the_lowest_of_these_kj_per_mol": 102.3}
{"isomer": "N[C@@](O)(Cc1ccc(Cl)cc1)[C@@H]1CO1", "enthalpy_above_the_lowest_of_these_kj_per_mol": 161.4}
{"isomer": "COc1ccc(/C(CCCl)=N/O)cc1", "enthalpy_above_the_lowest_of_these_kj_per_mol": 250.2}

## C6H10N2O2 (±0.8 kJ/mol)

{"isomer": "N#C[C@@](N)(CCO)[C@@H]1CO1", "enthalpy_above_the_lowest_of_these_kj_per_mol": 0.0}
{"isomer": "N#C[C@@](N)(CCO)[C@H]1CO1", "enthalpy_above_the_lowest_of_these_kj_per_mol": 9.2}

## C11H16BrNO2SSi (±1.1 kJ/mol)

{"isomer": "C=C[C@@H]([Si@@](C)(CBr)c1ccccc1)S(N)(=O)=O", "enthalpy_above_the_lowest_of_these_kj_per_mol": 0.0}
{"isomer": "C=C[C@@H]([Si@](C)(CBr)c1ccccc1)S(N)(=O)=O", "enthalpy_above_the_lowest_of_these_kj_per_mol": 1.1}

## C13H11NO (±1 kJ/mol)

{"isomer": "C=Cc1cc(/C=N/O)cc2ccccc12", "enthalpy_above_the_lowest_of_these_kj_per_mol": 0.0}
{"isomer": "C=Cc1cc(/C=N\\O)cc2ccccc12", "enthalpy_above_the_lowest_of_these_kj_per_mol": 11.1}

## C5H10FNO2 (±1.7 kJ/mol)

{"isomer": "CCCNC(=O)OCF", "enthalpy_above_the_lowest_of_these_kj_per_mol": 0.0}
{"isomer": "CC[C@@H](NCF)C(=O)O", "enthalpy_above_the_lowest_of_these_kj_per_mol": 12.0}
{"isomer": "CC(=O)N[C@@H](CO)CF", "enthalpy_above_the_lowest_of_these_kj_per_mol": 28.1}
{"isomer": "CN(C)[C@@H](F)CC(=O)O", "enthalpy_above_the_lowest_of_these_kj_per_mol": 28.4}
{"isomer": "CC(=O)OC[C@@H](N)CF", "enthalpy_above_the_lowest_of_these_kj_per_mol": 40.1}
{"isomer": "COC[C@@H](F)NC(C)=O", "enthalpy_above_the_lowest_of_these_kj_per_mol": 57.0}
{"isomer": "C[C@@H](CN)OC(=O)CF", "enthalpy_above_the_lowest_of_these_kj_per_mol": 57.5}
{"isomer": "COC(=O)[C@@H](CN)CF", "enthalpy_above_the_lowest_of_these_kj_per_mol": 58.9}
{"isomer": "N[C@@H](O)CC(=O)CCF", "enthalpy_above_the_lowest_of_these_kj_per_mol": 61.2}
{"isomer": "CN(CCF)C(=O)CO", "enthalpy_above_the_lowest_of_these_kj_per_mol": 66.1}
{"isomer": "CON1CCO[C@@H](F)C1", "enthalpy_above_the_lowest_of_these_kj_per_mol": 268.7}
{"isomer": "O=N[C@@H](CCO)CCF", "enthalpy_above_the_lowest_of_these_kj_per_mol": 303.1}